## Reaction enthalpies from bond strengths, computed (isolated molecules, 298.15 K, bond dissociation enthalpies in kJ/mol, from a machine-learned potential, ±3 kJ/mol)

CN(C)c1ccc(Cc2ccccc2)nn1 + Cl (hydrogen chloride) → CN(C)c1ccc(C(Cl)c2ccccc2)nn1 + [H][H] (hydrogen); broken C-H in CN(C)c1ccc(Cc2ccccc2)nn1 350.8, Cl-H in Cl (hydrogen chloride) 431.1; formed C-Cl in CN(C)c1ccc(C(Cl)c2ccccc2)nn1 279.7, H-H in [H][H] (hydrogen) 435.4; ΔH 781.9 - 715.1 = 66.8 kJ/mol